Bond lengths and angles, computed (isolated molecules, atoms numbered as in the SMILES, hydrogens last):

C[C@H](O)[C@]1(OC(F)(F)F)CCC[C@H]1/N=C\c1ccnnc1

bond	length (Å)
C1-C2	1.517
C2-O3	1.420
C2-C4	1.539
C4-O5	1.457
O5-C6	1.336
C6-F7	1.328
C6-F8	1.333
C6-F9	1.339
C4-C10	1.528
C10-C11	1.537
C11-C12	1.548
C12-C13	1.535
C13-N14	1.453
N14=C15	1.272
C15-C16	1.484
C16:C17	1.381
C17:C18	1.393
C18:N19	1.330
N19:N20	1.334
N20:C21	1.328
C13-C4	1.542
C21:C16	1.400

angle	value (degrees)
C1-C2-O3	110.3
C1-C2-C4	114.2
O3-C2-C4	109.9
C2-C4-O5	104.6
C2-C4-C10	113.2
C2-C4-C13	109.7
O5-C4-C10	117.9
O5-C4-C13	108.7
C10-C4-C13	102.7
C4-O5-C6	122.7
O5-C6-F7	107.3
O5-C6-F8	113.7
O5-C6-F9	113.2
F7-C6-F8	107.7

N#CC(O)(O)Cc1ccc([N+](=O)[O-])cc1

bond	length (Å)
N1#C2	1.155
C2-C3	1.486
C3-O4	1.398
C3-O5	1.396
C3-C6	1.534
C6-C7	1.502
C7:C8	1.397
C8:C9	1.387
C9:C10	1.387
C10-N11	1.470
N11=O12	1.222
N11-O13	1.221
C10:C14	1.384
C14:C15	1.390
C15:C7	1.396

angle	value (degrees)
N1-C2-C3	177.1
C2-C3-O4	110.3
C2-C3-O5	105.5
C2-C3-C6	109.2
O4-C3-O5	111.9
O4-C3-C6	106.9
O5-C3-C6	113.0
C3-C6-C7	111.4
C6-C7-C8	120.7
C6-C7-C15	120.1
C8-C7-C15	119.2
C7-C8-C9	120.7
C8-C9-C10	118.5
C9-C10-N11	118.8